**Conformers of C1CCC23CCCC[C@@H]2NCN[C@H]3C1, computed (isolated molecules, atoms numbered as in the SMILES, hydrogens last, from a machine-learned potential, ±0.4 kJ/mol)**

conformer: shape, relative energy (kJ/mol)
1: differs in other angles, 0.0
2: differs in other angles, 9.4
3: differs in other angles, 16.3
4: differs in other angles, 26.7
5: differs in other angles, 31.7